Computed bonds broken and formed (gas phase, 298.15 K, bond dissociation enthalpies in kJ/mol, ±3 kJ/mol)

CSc1cccc(NCC(=O)O)c1 + Cl -> O=C(O)CNc1cccc(SCCl)c1 + [H][H]: ΔH 76.1 kJ/mol
  broken: C-H in CSc1cccc(NCC(=O)O)c1 392.9, Cl-H in Cl 431.1
  formed: C-Cl in O=C(O)CNc1cccc(SCCl)c1 312.5, H-H in [H][H] 435.4

CSc1cccc(NCCc2ccccc2)c1 + N -> CN + Sc1cccc(NCCc2ccccc2)c1: ΔH 41.0 kJ/mol
  broken: C-S in CSc1cccc(NCCc2ccccc2)c1 279.6, N-H in N 448.6
  formed: C-N in CN 352.4, S-H in Sc1cccc(NCCc2ccccc2)c1 334.8